## Conformers of C[Si](C)(C)[C@H]1C[C@H](S)C[C@@H]2C[C@@H]21 (computed, gas phase, atoms numbered as in the SMILES, hydrogens last, ±0.1 kcal/mol)

conformer: shape | energy above the lowest (kcal/mol)
1: C1-Si2-C5-C6 -76°; C6-C7-S8-H26 -61° | 0.00
2: C1-Si2-C5-C6 46°; C6-C7-S8-H26 -175° | 0.15
3: C1-Si2-C5-C6 44°; C6-C7-S8-H26 62° | 0.20
4: C1-Si2-C5-C6 59°; C6-C7-S8-H26 -179° | 1.28
5: C1-Si2-C5-C6 57°; C6-C7-S8-H26 -55° | 1.42